Tautomers, computed (isolated molecules, 298.15 K, from a machine-learned potential, ±2 kJ/mol)

{"tautomer_a": "CC(=O)OC1CCCC1C(N)=O", "tautomer_b": "C=C(O)OC1CCCC1=C(N)O", "delta_h_a_to_b_kj_per_mol": 206.6, "delta_g_a_to_b_kj_per_mol": 206.9}
{"tautomer_a": "CC(=O)OC1CCCC1C(N)=O", "tautomer_b": "CC(=O)OC1CCCC1C(=N)O", "delta_h_a_to_b_kj_per_mol": 52.0, "delta_g_a_to_b_kj_per_mol": 54.3}
{"tautomer_a": "CC(=O)OC1CCCC1C(N)=O", "tautomer_b": "CC(=O)OC1CCCC1=C(N)O", "delta_h_a_to_b_kj_per_mol": 75.8, "delta_g_a_to_b_kj_per_mol": 76.9}
{"tautomer_a": "CC(=O)OC1CCCC1C(N)=O", "tautomer_b": "C=C(O)OC1CCCC1C(N)=O", "delta_h_a_to_b_kj_per_mol": 119.1, "delta_g_a_to_b_kj_per_mol": 120.2}
{"tautomer_a": "CC(=O)OC1CCCC1C1CC1", "tautomer_b": "C=C(O)OC1CCCC1C1CC1", "delta_h_a_to_b_kj_per_mol": 110.5, "delta_g_a_to_b_kj_per_mol": 111.2}
{"tautomer_a": "CC(=O)OC1CCCC1CO", "tautomer_b": "C=C(O)OC1CCCC1CO", "delta_h_a_to_b_kj_per_mol": 118.1, "delta_g_a_to_b_kj_per_mol": 119.4}
{"tautomer_a": "CC(=O)OC1CCCC1N", "tautomer_b": "C=C(O)OC1CCCC1N", "delta_h_a_to_b_kj_per_mol": 105.6, "delta_g_a_to_b_kj_per_mol": 111.0}
{"tautomer_a": "CC(=O)OC1CCCC1N(C)C", "tautomer_b": "C=C(O)OC1CCCC1N(C)C", "delta_h_a_to_b_kj_per_mol": 104.0, "delta_g_a_to_b_kj_per_mol": 107.9}
{"tautomer_a": "CC(=O)OC1CCCC1N=[N+]=[N-]", "tautomer_b": "C=C(O)OC1CCCC1N=[N+]=[N-]", "delta_h_a_to_b_kj_per_mol": 111.8, "delta_g_a_to_b_kj_per_mol": 112.6}
{"tautomer_a": "CC(=O)OC1CCCC1OC(C)=O", "tautomer_b": "C=C(O)OC1CCCC1OC(C)=O", "delta_h_a_to_b_kj_per_mol": 107.7, "delta_g_a_to_b_kj_per_mol": 108.4}
{"tautomer_a": "CC(=O)OC1CCCC1OC(C)=O", "tautomer_b": "C=C(O)OC1CCCC1OC(=C)O", "delta_h_a_to_b_kj_per_mol": 221.1, "delta_g_a_to_b_kj_per_mol": 227.0}
{"tautomer_a": "CC(=O)OC1CCCC1P(C)(C)=O", "tautomer_b": "C=C(O)OC1CCCC1P(C)(C)=O", "delta_h_a_to_b_kj_per_mol": 95.4, "delta_g_a_to_b_kj_per_mol": 97.6}
{"tautomer_a": "CC(=O)OC1CCCC1S(C)(=O)=O", "tautomer_b": "C=C(O)OC1CCCC1S(C)(=O)=O", "delta_h_a_to_b_kj_per_mol": 115.0, "delta_g_a_to_b_kj_per_mol": 118.8}
{"tautomer_a": "CC(C)(C)C1CCCC1C(=O)O", "tautomer_b": "CC(C)(C)C1CCCC1=C(O)O", "delta_h_a_to_b_kj_per_mol": 106.4, "delta_g_a_to_b_kj_per_mol": 106.0}
{"tautomer_a": "CC(C)(C)C1CCCC1C(=O)OO", "tautomer_b": "CC(C)(C)C1CCCC1=C(O)OO", "delta_h_a_to_b_kj_per_mol": 115.5, "delta_g_a_to_b_kj_per_mol": 112.9}
{"tautomer_a": "CC(C)(C)C1CCCC1C(N)=O", "tautomer_b": "CC(C)(C)C1CCCC1C(=N)O", "delta_h_a_to_b_kj_per_mol": 50.1, "delta_g_a_to_b_kj_per_mol": 54.4}
{"tautomer_a": "CC(C)(C)C1CCCC1C(N)=O", "tautomer_b": "CC(C)(C)C1CCCC1=C(N)O", "delta_h_a_to_b_kj_per_mol": 98.5, "delta_g_a_to_b_kj_per_mol": 103.1}